## Conformers (calculated, gas phase, atoms numbered as in the SMILES, hydrogens last, ±0.1 kcal/mol)

### CO[C@@H]1C[C@H](CN)[C@@]2(C#CC=O)N[C@@]12N(C)C

{"conformer": "1", "shape": "C1-O2-C3-C4 -82°; C4-C5-C6-N7 -69°; C5-C6-N7-H27 55°; N13-C14-N15-C16 -144°; hydrogen bond N7-H···O2 2.14 Å", "relative_energy_kcal_per_mol": 0.00}
{"conformer": "2", "shape": "C1-O2-C3-C4 -67°; C4-C5-C6-N7 -40°; C5-C6-N7-H27 -166°; N13-C14-N15-C16 88°", "relative_energy_kcal_per_mol": 1.36}
{"conformer": "3", "shape": "C1-O2-C3-C4 -78°; C4-C5-C6-N7 65°; C5-C6-N7-H27 72°; N13-C14-N15-C16 -143°", "relative_energy_kcal_per_mol": 3.03}
{"conformer": "4", "shape": "C1-O2-C3-C4 -80°; C4-C5-C6-N7 162°; C5-C6-N7-H27 74°; N13-C14-N15-C16 -145°", "relative_energy_kcal_per_mol": 4.21}
{"conformer": "5", "shape": "C1-O2-C3-C4 -154°; C4-C5-C6-N7 67°; C5-C6-N7-H27 -65°; N13-C14-N15-C16 59°", "relative_energy_kcal_per_mol": 5.18}

### Oc1ccncn1

{"conformer": "1", "shape": "H8-O1-C2-C3 -180°", "relative_energy_kcal_per_mol": 0.00}
{"conformer": "2", "shape": "H8-O1-C2-C3 0°", "relative_energy_kcal_per_mol": 4.87}

### C=C/C=C/CCC(=O)O

{"conformer": "1", "shape": "C1-C2-C3-C4 180°; C3-C4-C5-C6 115°; C4-C5-C6-C7 67°; C5-C6-C7-O8 10°; C6-C7-O9-H19 -179°", "relative_energy_kcal_per_mol": 0.00}
{"conformer": "2", "shape": "C1-C2-C3-C4 180°; C3-C4-C5-C6 -109°; C4-C5-C6-C7 71°; C5-C6-C7-O8 29°; C6-C7-O9-H19 -178°", "relative_energy_kcal_per_mol": 0.24}
{"conformer": "3", "shape": "C1-C2-C3-C4 180°; C3-C4-C5-C6 -117°; C4-C5-C6-C7 -179°; C5-C6-C7-O8 1°; C6-C7-O9-H19 180°", "relative_energy_kcal_per_mol": 0.28}
{"conformer": "4", "shape": "C1-C2-C3-C4 180°; C3-C4-C5-C6 0°; C4-C5-C6-C7 -180°; C5-C6-C7-O8 0°; C6-C7-O9-H19 180°", "relative_energy_kcal_per_mol": 0.45}
{"conformer": "5", "shape": "C1-C2-C3-C4 -180°; C3-C4-C5-C6 116°; C4-C5-C6-C7 -59°; C5-C6-C7-O8 125°; C6-C7-O9-H19 179°", "relative_energy_kcal_per_mol": 0.70}

### C=C/C=C\CCC(=O)O

{"conformer": "1", "shape": "C1-C2-C3-C4 -177°; C3-C4-C5-C6 -110°; C4-C5-C6-C7 72°; C5-C6-C7-O8 35°; C6-C7-O9-H19 -178°", "relative_energy_kcal_per_mol": 0.00}
{"conformer": "2", "shape": "C1-C2-C3-C4 179°; C3-C4-C5-C6 -102°; C4-C5-C6-C7 -66°; C5-C6-C7-O8 -11°; C6-C7-O9-H19 179°", "relative_energy_kcal_per_mol": 0.19}
{"conformer": "3", "shape": "C1-C2-C3-C4 -179°; C3-C4-C5-C6 110°; C4-C5-C6-C7 177°; C5-C6-C7-O8 -1°; C6-C7-O9-H19 -180°", "relative_energy_kcal_per_mol": 0.32}
{"conformer": "4", "shape": "C1-C2-C3-C4 180°; C3-C4-C5-C6 111°; C4-C5-C6-C7 177°; C5-C6-C7-O8 -102°; C6-C7-O9-H19 -178°", "relative_energy_kcal_per_mol": 1.11}
{"conformer": "5", "shape": "C1-C2-C3-C4 -180°; C3-C4-C5-C6 107°; C4-C5-C6-C7 179°; C5-C6-C7-O8 76°; C6-C7-O9-H19 177°", "relative_energy_kcal_per_mol": 1.19}